# Geometry, computed (gas phase, Å, at the energy minimum)

27
C12H14O
H 3.130 -0.958 -2.578
H -0.263 4.064 0.666
H -1.606 3.656 1.759
C -0.884 3.258 1.044
H -3.308 -1.205 -1.139
C 0.083 -1.201 -0.920
H 1.032 -2.277 -2.539
C -1.198 -1.472 -1.406
C 1.268 -1.728 -1.638
H -0.105 0.429 2.860
H 1.185 -0.196 0.636
O 1.152 2.379 1.920
H -1.450 2.801 0.232
H 2.986 -3.086 -1.242
C 2.473 -2.213 -0.869
C -0.033 2.221 1.725
H 2.574 -0.011 -1.125
C -2.322 -0.985 -0.752
C -2.186 -0.214 0.397
H -3.062 0.168 0.905
C 2.559 -0.948 -1.663
H -1.700 1.154 2.567
C 0.204 -0.431 0.237
H -1.310 -2.068 -2.302
H 2.425 -2.133 0.207
C -0.917 0.065 0.899
C -0.729 0.931 2.123

Structure: CC(=O)Cc1cccc(C2CC2)c1

24
C10H12O2
H -2.614 2.146 0.066
H -3.056 0.177 -1.371
C -1.954 1.290 0.090
H 0.883 0.222 1.602
H 0.947 -2.365 1.217
H 1.222 -1.063 -2.336
H -0.179 3.768 0.429
C 2.047 -1.654 -0.452
O 3.002 -1.338 0.222
H -1.537 -1.771 -1.305
O -0.783 3.735 1.175
C 0.734 -2.068 0.192
H 0.413 2.421 2.258
H 0.308 -2.916 -0.347
C 2.075 -1.626 -1.957
H -1.301 2.496 2.659
H 1.987 -2.645 -2.336
C -1.340 -0.910 -0.679
C 0.009 0.210 0.961
C -0.233 -0.910 0.162
H 3.004 -1.186 -2.306
C -0.845 1.306 0.939
C -2.197 0.188 -0.716
C -0.591 2.492 1.832

Structure: CC(=O)Cc1cccc(CO)c1

29
C12H14O3
C 0.853 0.593 1.545
H 1.036 -2.602 2.674
C -0.972 2.166 2.107
H -1.399 3.413 0.438
H 0.961 2.719 1.341
H 1.832 -0.287 -2.250
C 0.822 -0.482 2.432
C 1.535 -1.196 -1.733
C -0.613 -0.812 -2.633
H 1.112 1.171 -0.507
H -2.760 2.396 0.962
H -1.577 -2.220 -3.918
C -1.843 -1.476 -3.172
O -1.554 2.081 3.165
C 1.053 -1.775 1.977
H 1.479 -3.014 0.274
H -2.502 -0.726 -3.594
C 1.106 0.350 0.198
C 0.538 1.986 2.029
O 0.338 -1.720 -2.349
H 0.611 -0.303 3.478
C 1.304 -2.007 0.630
O -0.479 0.373 -2.458
H 0.943 2.149 3.025
H -1.389 1.703 0.050
C -1.686 2.427 0.808
C 1.325 -0.943 -0.270
H 2.276 -1.974 -1.896
H -2.349 -1.988 -2.355

Structure: CC(=O)Cc1cccc(COC(C)=O)c1

28
C11H14O2S
H -1.157 -1.018 3.548
C -0.688 0.639 -0.561
C -2.366 0.284 1.246
C 1.191 -1.859 -2.107
O 3.115 -0.455 -2.267
C 1.036 0.698 -2.392
S -2.220 -1.531 1.469
H 0.002 -1.034 2.175
C 0.930 2.142 1.116
H -0.605 1.871 2.594
O -1.679 -2.084 0.202
C 0.543 1.094 -1.025
H 0.694 -2.103 -3.048
H 0.415 -1.800 -1.342
C -0.289 1.659 1.581
H 1.645 1.485 -2.830
H -0.630 -2.567 2.837
H 2.312 2.201 -0.527
C 1.907 -0.546 -2.263
C -1.106 0.900 0.744
H 0.187 0.487 -3.044
H 1.903 -2.642 -1.862
H -3.186 0.379 0.534
C -0.855 -1.524 2.631
H 1.556 2.738 1.766
H -2.685 0.689 2.207
C 1.351 1.850 -0.175
H -1.320 0.046 -1.208

Structure: CC(=O)Cc1cccc(C[S@](C)=O)c1

24
C10H12OS
S -2.299 -1.887 2.173
C -2.222 -0.067 2.156
H -1.744 0.188 3.101
H 0.548 1.809 -2.048
C 2.144 0.530 -0.283
H 1.118 -2.015 -0.534
C 0.660 0.777 -0.168
C -0.066 0.299 0.915
C -1.449 0.479 0.994
H -3.173 1.296 0.017
H 2.148 -2.566 -1.886
H 0.444 -0.235 1.708
C -1.383 1.635 -1.125
H 2.833 -2.286 -0.269
C -2.102 1.151 -0.034
C 2.101 -1.941 -1.000
O 2.798 -0.188 -2.459
C 2.400 -0.511 -1.362
H -1.897 2.155 -1.920
H 2.534 0.175 0.671
H 2.668 1.439 -0.570
H -3.232 0.336 2.172
H -2.819 -2.018 0.948
C -0.011 1.447 -1.195

Structure: CC(=O)Cc1cccc(CS)c1